Computed reaction enthalpies from bond strengths (gas phase, 298.15 K, bond dissociation enthalpies in kcal/mol, ±0.5 kcal/mol):

CC(O)(O)c1ccc(F)cc1 + S -> Fc1ccc(S)cc1 + CC(O)O; broken C-C in CC(O)(O)c1ccc(F)cc1 101.4, S-H in S 90.9; formed C-S in Fc1ccc(S)cc1 87.6, C-H in CC(O)O 95.9; ΔH 192.3 - 183.5 = 8.8 kcal/mol

CCC(O)O + F -> CF + CC(O)O; broken C-C in CCC(O)O 91.1, F-H in F 136.3; formed C-F in CF 110.3, C-H in CC(O)O 103.3; ΔH 227.4 - 213.6 = 13.8 kcal/mol